# Computed tautomers (isolated molecules, 298.15 K, ±0.018 to 0.04 eV)

{"tautomer_a": "CC(=O)OC(=O)CB(O)O", "tautomer_b": "C=C(O)OC(=O)CB(O)O", "delta_h_a_to_b_ev": 0.776, "delta_g_a_to_b_ev": 0.823}
{"tautomer_a": "CC(=O)OC(=O)CB(O)O", "tautomer_b": "C=C(O)OC(O)=CB(O)O", "delta_h_a_to_b_ev": 1.589, "delta_g_a_to_b_ev": 1.618}
{"tautomer_a": "CC(=O)OC(=O)CB(O)O", "tautomer_b": "CC(=O)OC(O)=CB(O)O", "delta_h_a_to_b_ev": 0.572, "delta_g_a_to_b_ev": 0.585}
{"tautomer_a": "FC(F)C1(Cl)NCCC1CNc1ccc2cnnnc2c1", "tautomer_b": "FC(F)C1(Cl)NCCC1CN=c1ccc2c[nH]nnc-2c1", "delta_h_a_to_b_ev": 0.838, "delta_g_a_to_b_ev": 0.791}
{"tautomer_a": "FC(F)C1(Cl)NCCC1CNc1ccc2cnnnc2c1", "tautomer_b": "FC(F)C1(Cl)NCCC1CN=c1ccc2cnn[nH]c-2c1", "delta_h_a_to_b_ev": 0.783, "delta_g_a_to_b_ev": 0.767}
{"tautomer_a": "CSc1cc(C=O)[nH]n1", "tautomer_b": "CSC1=CC(C=O)N=N1", "delta_h_a_to_b_ev": 1.372, "delta_g_a_to_b_ev": 1.340}
{"tautomer_a": "CSc1cc(C=O)[nH]n1", "tautomer_b": "CSc1cc(C=O)n[nH]1", "delta_h_a_to_b_ev": 0.054, "delta_g_a_to_b_ev": 0.053}
{"tautomer_a": "CSc1cc(C=O)[nH]n1", "tautomer_b": "CSC1=CC(=CO)N=N1", "delta_h_a_to_b_ev": 1.015, "delta_g_a_to_b_ev": 1.022}